Deprotonation enthalpies of N#Cc1ccc(C(=O)O)s1 (calculated, gas phase, 298.15 K, ±0.5 kcal/mol):

ion formed	atom	deprotonation enthalpy (kcal/mol)
N#Cc1ccc(C(=O)[O-])s1	O	325.6